Tautomers, calculated (isolated molecules, 298.15 K, from a machine-learned potential, ±2 kJ/mol)

| tautomer A | tautomer B | ΔH (A to B) (kJ/mol) | ΔG (A to B) (kJ/mol) | B at equilibrium (%) |
| --- | --- | --- | --- | --- |
| C#Cc1cc(C(C)=O)cc(S(C)(=O)=O)c1 | C#Cc1cc(C(=C)O)cc(S(C)(=O)=O)c1 | 47.5 | 49.1 | <1 |
| C#Cc1cc(C)cc(C(C)=O)c1 | C#Cc1cc(C)cc(C(=C)O)c1 | 51.4 | 53.0 | <1 |
| C#Cc1cc(NC(C)=O)cc(C(=O)O)c1 | C#Cc1cc(NC(=C)O)cc(C(=O)O)c1 | 101.5 | 103.9 | <1 |
| C#Cc1cc(O)cc(C=O)c1 | C#CC1=CC(C=O)=CC(=O)C1 | 85.7 | 81.3 | <1 |
| C#Cc1cc(O)cc([N+](=O)[O-])c1 | C#CC1=CC([N+](=O)[O-])=CC(=O)C1 | 81.3 | 77.6 | <1 |
| C#Cc1cc(OC(C)=O)cc(N(C)C)c1 | C#Cc1cc(OC(=C)O)cc(N(C)C)c1 | 101.1 | 103.1 | <1 |